Molecules in contact (calculated, isolated molecules, best geometry found, against the relaxed molecules far apart, ±0.004 eV):

pair: binding energy (eV), closest contact
CCl with ClC(Cl)Cl: 0.163, Cl···H 2.70 Å
Clc1ccccc1 with Oc1ccccn1: 0.198, H···N 3.19 Å
NCCO[SiH2]N with ClC(Cl)Cl: 0.206, N···H 2.14 Å
OC=O with c1ccc2[nH]ccc2c1: 0.351, O···H 2.19 Å
O=CCOC=O with CC(C)=O: 0.356, H···O 2.46 Å
O=C(O)CCO with OC=O: 0.692, O···H 1.68 Å